Calculated positions (Å), a relaxed molecule. Atoms in the order of the SMILES, hydrogens last

CO/C(CC(C)C)=N\CS

atom x y z
C1 -0.253 0.330 -2.460
O2 -0.720 1.017 -1.304
C3 -1.025 0.296 -0.184
C4 -0.384 -1.043 0.007
C5 1.098 -0.925 0.404
C6 1.745 -2.304 0.381
C7 1.248 -0.276 1.773
N8 -1.750 0.802 0.727
C9 -2.266 2.136 0.507
S10 -1.053 3.445 0.858
H11 0.683 -0.193 -2.270
H12 -1.000 -0.377 -2.821
H13 -0.091 1.095 -3.210
H14 -0.929 -1.544 0.804
H15 -0.478 -1.652 -0.894
H16 1.606 -0.292 -0.329
H17 1.239 -2.971 1.081
H18 1.693 -2.755 -0.611
H19 2.793 -2.246 0.673
H20 0.771 -0.894 2.537
H21 0.785 0.709 1.808
H22 2.301 -0.173 2.031
H23 -2.645 2.276 -0.503
H24 -3.068 2.316 1.218
H25 -0.296 3.218 -0.221

Bonds of each atom but hydrogen, with their lengths:
C1: O2 1.424, H11 1.089, H12 1.090, H13 1.083
O2: C1 1.424, C3 1.366
C3: O2 1.366, C4 1.497, N8 1.269
C4: C3 1.497, C5 1.539, H14 1.088, H15 1.092
C5: C4 1.539, C6 1.523, C7 1.522, H16 1.094
C6: C5 1.523, H17 1.091, H18 1.091, H19 1.089
C7: C5 1.522, H20 1.092, H21 1.089, H22 1.089
N8: C3 1.269, C9 1.447
C9: N8 1.447, S10 1.819, H23 1.088, H24 1.087
S10: C9 1.819, H25 1.337

Angles: C1–O2–C3 119°, O2–C3–C4 119°, O2–C3–N8 120°, C4–C3–N8 121°, C3–C4–C5 112°, C4–C5–C6 110°, C4–C5–C7 111°, C6–C5–C7 111°, C3–N8–C9 118°, N8–C9–S10 113°

C3=N8 Z: O2 and C9 on the same side